## Electron affinities of radicals (calculated, isolated molecules, 298.15 K, machine-learned potential, ±0.5 kcal/mol)

| radical | anion | electron affinity (kcal/mol) |
| --- | --- | --- |
| [O]CC=NCOc1ccccc1 | [O-]CC=NCOc1ccccc1 | 50.7 |